**Conformers (computed, gas phase, atoms numbered as in the SMILES, hydrogens last, ±0.004 eV)**

c1ccc2c(c1)CNCO2

| conformer | shape | ΔE (eV) |
| --- | --- | --- |
| 1 | differs in other angles | 0.000 |
| 2 | differs in other angles | 0.157 |

c1ccc2c(c1)CO[C@@H]1NCN[C@@H]21

| conformer | shape | ΔE (eV) |
| --- | --- | --- |
| 1 | differs in other angles | 0.000 |
| 2 | differs in other angles | 0.038 |